# Bond dissociation enthalpy by substituent (computed, isolated molecules, 298.15 K, ±2 kJ/mol)

substituent,molecule,product,bond dissociation enthalpy (kJ/mol)
vinyl,C=CC1CN(C=C)CCO1,C=CC1[CH]N(C=C)CCO1 + [H],387
H,C=CC1CNCCO1,C=CC1[CH]NCCO1 + [H],390
acetamido,C=CC1CN(NC(C)=O)CCO1,C=CC1[CH]N(NC(C)=O)CCO1 + [H],400
mercapto,C=CC1CN(S)CCO1,C=CC1[CH]N(S)CCO1 + [H],402
methoxy,C=CC1CN(OC)CCO1,C=CC1[CH]N(OC)CCO1 + [H],404